Bond strengths (computed, gas phase, 298.15 K, some bonds left out, machine-learned potential, ±2 kJ/mol):

COC(=O)C1CO1:

| bond | radicals formed | bond dissociation enthalpy (kJ/mol) |
| --- | --- | --- |
| C-O | [CH3] + [O]C(=O)C1CO1 | 372 |
| C-C | CO[C]=O + [CH]1CO1 | 404 |
| C-H | [CH2]OC(=O)C1CO1 + [H] | 417 |
| C-O | C[O] + O=[C]C1CO1 | 420 |
| C-H | COC(=O)[C]1CO1 + [H] | 425 |
| C-H | COC(=O)C1[CH]O1 + [H] | 436 |

N#CC1CCCCC1O:

| bond | radicals formed | bond dissociation enthalpy (kJ/mol) |
| --- | --- | --- |
| C-H | N#C[C]1CCCCC1O + [H] | 387 |
| C-H | N#CC1CCCC[C]1O + [H] | 400 |
| C-O | N#CC1[CH]CCCC1 + [OH] | 408 |
| C-H | N#CC1CC[CH]CC1O + [H] | 415 |
| C-H | N#CC1C[CH]CCC1O + [H] | 415 |
| C-H | N#CC1CCC[CH]C1O + [H] | 419 |
| C-H | N#CC1[CH]CCCC1O + [H] | 420 |
| O-H | N#CC1CCCCC1[O] + [H] | 448 |
| C-C | [C]#N + OC1[CH]CCCC1 | 508 |

COC1CCCC1C=O:

| bond | radicals formed | bond dissociation enthalpy (kJ/mol) |
| --- | --- | --- |
| C-C | COC1[CH]CCC1 + [CH]=O | 341 |
| C-O | [CH3] + [O]C1CCCC1C=O | 348 |
| C-O | C[O] + O=CC1[CH]CCC1 | 352 |
| C-H | COC1CCC[C]1C=O + [H] | 366 |
| C-H | COC1CCCC1[C]=O + [H] | 373 |
| C-H | CO[C]1CCCC1C=O + [H] | 388 |
| C-H | [CH2]OC1CCCC1C=O + [H] | 400 |
| C-H | COC1C[CH]CC1C=O + [H] | 406 |
| C-H | COC1CC[CH]C1C=O + [H] | 407 |
| C-H | COC1[CH]CCC1C=O + [H] | 411 |

C=CCCC(CC)CO:

| bond | radicals formed | bond dissociation enthalpy (kJ/mol) |
| --- | --- | --- |
| C-C | [CH2]C=C + [CH2]C(CC)CO | 306 |
| C-C | C=CCC[CH]CC + [CH2]O | 351 |
| C-H | C=C[CH]CC(CC)CO + [H] | 354 |
| C-C | C=CCC[CH]CO + [CH2]C | 362 |
| C-C | [CH2]CC=C + CC[CH]CO | 366 |
| C-C | [CH2]C(CO)CCC=C + [CH3] | 369 |
| C-O | [CH2]C(CC)CCC=C + [OH] | 391 |
| C-H | C=CCCC([CH]O)CC + [H] | 396 |
| C-H | C=CCC[C](CC)CO + [H] | 406 |
| C-H | C=CCCC([CH]C)CO + [H] | 407 |
| C-H | C=CC[CH]C(CC)CO + [H] | 408 |
| C-C | [CH]=C + [CH2]CC(CC)CO | 417 |
| C-H | [CH2]CC(CO)CCC=C + [H] | 421 |
| O-H | C=CCCC(CC)C[O] + [H] | 436 |
| C-H | C=[C]CCC(CC)CO + [H] | 451 |
| C-H | [CH]=CCCC(CC)CO + [H] | 464 |

CN(CS(C)=O)[N+](=O)[O-]:

| bond | radicals formed | bond dissociation enthalpy (kJ/mol) |
| --- | --- | --- |
| N-N | C[N]CS(C)=O + O=[N+][O-] | 186 |
| C-S | [CH2]N(C)[N+](=O)[O-] + C[S]=O | 191 |
| C-S | CN(C[S]=O)[N+](=O)[O-] + [CH3] | 233 |
| C-N | C[N][N+](=O)[O-] + [CH2]S(C)=O | 351 |
| C-H | [CH2]N(CS(C)=O)[N+](=O)[O-] + [H] | 394 |
| C-H | CN([CH]S(C)=O)[N+](=O)[O-] + [H] | 397 |
| C-H | [CH2]S(=O)CN(C)[N+](=O)[O-] + [H] | 423 |

CC(=O)OC1CC1C=O:

| bond | radicals formed | bond dissociation enthalpy (kJ/mol) |
| --- | --- | --- |
| C-H | CC(=O)OC1CC1[C]=O + [H] | 378 |
| C-C | CC(=O)OC1[CH]C1 + [CH]=O | 397 |
| C-C | [CH3] + O=[C]OC1CC1C=O | 397 |
| C-O | CC([O])=O + O=CC1[CH]C1 | 403 |
| C-H | [CH2]C(=O)OC1CC1C=O + [H] | 412 |
| C-H | CC(=O)OC1C[C]1C=O + [H] | 443 |
| C-H | CC(=O)O[C]1CC1C=O + [H] | 445 |
| C-H | CC(=O)OC1[CH]C1C=O + [H] | 462 |

Nc1c[nH]c(O)c1:

| bond | radicals formed | bond dissociation enthalpy (kJ/mol) |
| --- | --- | --- |
| O-H | Nc1c[nH]c([O])c1 + [H] | 270 |
| N-H | NC1=C[N]C(O)=C1 + [H] | 306 |
| N-H | [NH]c1c[nH]c(O)c1 + [H] | 349 |
| C-N | [NH2] + Oc1c[c]c[nH]1 | 442 |
| C-H | Nc1[c][nH]c(O)c1 + [H] | 457 |
| C-O | Nc1c[c][nH]c1 + [OH] | 483 |
| C-H | Nc1[c]c(O)[nH]c1 + [H] | 504 |

C1CC2CSCSC2C1:

| bond | radicals formed | bond dissociation enthalpy (kJ/mol) |
| --- | --- | --- |
| C-H | [CH]1SCC2CCCC2S1 + [H] | 369 |
| C-H | C1C[C]2SCSCC2C1 + [H] | 378 |
| C-H | C1C[C]2CSCSC2C1 + [H] | 387 |
| C-H | [CH]1SCSC2CCCC12 + [H] | 392 |
| C-H | [CH]1CC2CSCSC2C1 + [H] | 405 |
| C-H | [CH]1CCC2CSCSC12 + [H] | 408 |
| C-H | [CH]1CCC2SCSCC12 + [H] | 413 |